Conformers (computed, gas phase, atoms numbered as in the SMILES, hydrogens last, from a machine-learned potential, ±0.1 kcal/mol)

O=S(=O)(c1ccncc1)[C@@H]1CC[C@@H]2CNC[C@H]2N1:

| conformer | shape | energy above the lowest (kcal/mol) |
| --- | --- | --- |
| 1 | O1-S2-C4-C5 163°; O1-S2-C10-C11 42°; S2 on C10 axial; C14 on C13 equatorial; C16 on C17 equatorial | 0.00 |
| 2 | O1-S2-C4-C5 -33°; O1-S2-C10-C11 -66°; S2 on C10 axial; C14 on C13 equatorial; C16 on C17 equatorial | 0.63 |
| 3 | O1-S2-C4-C5 158°; O1-S2-C10-C11 159°; S2 on C10 axial; C14 on C13 equatorial; C16 on C17 equatorial | 1.28 |
| 4 | O1-S2-C4-C5 -153°; O1-S2-C10-C11 -72°; S2 on C10 axial; C14 on C13 equatorial; C16 on C17 equatorial | 1.35 |

O=S(=O)(c1ccncc1)[C@@H]1CC[C@H]2CNC[C@@H]2N1:

| conformer | shape | energy above the lowest (kcal/mol) |
| --- | --- | --- |
| 1 | O1-S2-C4-C5 12°; O1-S2-C10-C11 -60°; S2 on C10 equatorial; C14 on C13 equatorial; C16 on C17 equatorial | 0.00 |
| 2 | O1-S2-C4-C5 -166°; O1-S2-C10-C11 -60°; S2 on C10 equatorial; C14 on C13 equatorial; C16 on C17 equatorial | 0.17 |
| 3 | O1-S2-C4-C5 156°; O1-S2-C10-C11 -55°; S2 on C10 equatorial; C14 on C13 equatorial; C16 on C17 equatorial | 1.03 |
| 4 | O1-S2-C4-C5 157°; O1-S2-C10-C11 -53°; S2 on C10 equatorial; C14 on C13 equatorial; C16 on C17 equatorial | 1.22 |

O=S(=O)(c1ccncc1)c1noc(S)n1:

| conformer | shape | energy above the lowest (kcal/mol) |
| --- | --- | --- |
| 1 | O1-S2-C4-C5 -157°; O1-S2-C10-N11 136°; O12-C13-S14-H20 -177° | 0.00 |
| 2 | O1-S2-C4-C5 -22°; O1-S2-C10-N11 114°; O12-C13-S14-H20 180° | 0.05 |
| 3 | O1-S2-C4-C5 157°; O1-S2-C10-N11 114°; O12-C13-S14-H20 0° | 0.31 |
| 4 | O1-S2-C4-C5 22°; O1-S2-C10-N11 65°; O12-C13-S14-H20 0° | 1.83 |
| 5 | O1-S2-C4-C5 22°; O1-S2-C10-N11 66°; O12-C13-S14-H20 -180° | 1.87 |

O=S(=O)(c1ccncn1)[C@@H]1CCC[C@@]23CCCN[C@@H]2CS[C@H]13:

| conformer | shape | energy above the lowest (kcal/mol) |
| --- | --- | --- |
| 1 | O1-S2-C4-C5 114°; O1-S2-C10-C11 -57°; S2 on C10 axial; C15 on C14 axial; C19 on C14 equatorial; S21 on C22 equatorial; C13 on C14 axial; C22 on C14 equatorial; C20 on C19 axial | 0.00 |
| 2 | O1-S2-C4-C5 107°; O1-S2-C10-C11 -54° | 2.57 |
| 3 | O1-S2-C4-C5 13°; O1-S2-C10-C11 -164° | 6.11 |
| 4 | O1-S2-C4-C5 138°; O1-S2-C10-C11 58° | 6.59 |
| 5 | O1-S2-C4-C5 115°; O1-S2-C10-C11 -61° | 6.63 |

O=S(=O)(c1ccncn1)[C@@H]1CCC[C@]23CCCN[C@@H]2CS[C@H]13:

| conformer | shape | energy above the lowest (kcal/mol) |
| --- | --- | --- |
| 1 | O1-S2-C4-C5 -110°; O1-S2-C10-C11 -180°; S2 on C10 equatorial; C15 on C14 axial; C19 on C14 equatorial; S21 on C22 axial; C13 on C14 axial; C22 on C14 equatorial; C20 on C19 equatorial | 0.00 |
| 2 | O1-S2-C4-C5 115°; O1-S2-C10-C11 34°; S2 on C10 equatorial; C15 on C14 axial; C19 on C14 equatorial; S21 on C22 axial; C13 on C14 axial; C22 on C14 equatorial; C20 on C19 equatorial | 2.09 |
| 3 | O1-S2-C4-C5 161°; O1-S2-C10-C11 -180°; S2 on C10 equatorial; C15 on C14 axial; C19 on C14 equatorial; S21 on C22 axial; C13 on C14 axial; C22 on C14 equatorial; C20 on C19 equatorial | 2.50 |
| 4 | O1-S2-C4-C5 -19°; O1-S2-C10-C11 75° | 3.64 |

O=S(=O)(c1ccncn1)[C@@H]1CCCCNN1:

| conformer | shape | energy above the lowest (kcal/mol) |
| --- | --- | --- |
| 1 | O1-S2-C4-C5 116°; O1-S2-C10-C11 -55° | 0.00 |
| 2 | O1-S2-C4-C5 -17°; O1-S2-C10-C11 75° | 0.72 |
| 3 | O1-S2-C4-C5 -16°; O1-S2-C10-C11 77° | 1.50 |
| 4 | O1-S2-C4-C5 -22°; O1-S2-C10-C11 -62° | 2.45 |
| 5 | O1-S2-C4-C5 4°; O1-S2-C10-C11 -179° | 2.50 |